# Molecules heated until they break, 1.5 ps at each temperature, calculated

| SMILES | first breaks at (K) | bonds broken | pieces |
| --- | --- | --- | --- |
| SC12CC(C=C[SiH2]C34CC5CC(CC(C5)C3)C4)(C1)C2 | 4000 | 7 C–C, 2 C–Si and Si–H | C8H13, C3H5S, C4H4, C2H3 and HSi |
| CC(C)(C)C(F)(F)CC1CC12CC2CC(F)(F)C(C)(C)C | 4000 | 4 C–C | C8H14F2, C8H11F2 and CH3 |
| O=C(OC(F)(F)C(=O)NBr)[SiH2][Si](C(=O)OC(F)(F)C(=O)NBr)(C(=O)OC(F)(F)C(=O)NBr)C(=O)OC(F)(F)C(=O)NBr | 2500 | C–O and C–Si | C11H6Br4F8N4O11Si2 and CO (carbon monoxide) |
| CC(C)(NC(=O)c1ccc2ccccc2c1C#CCC(C)(C)c1ccccc1)SNO | 3200 | C–C, C–N and N–S | C14H9NO, C9H11, C3H6S and H2NO |
| OC12C3C4C5C3C1(Cl)C5C42S | 4000 | 5 C–C, C–Cl, C–H and O–H | C8H6OS and HCl |
| FC(F)(F)C12CC(SC[SiH3])(C1)C2 | 3200 | 2 C–C and C–S | C6H6F3S and CH5Si |
| CC(C)(Br)C12CC3(SSC45CC6CC(CC(C6)C4)C5)CC(C45CC(Br)(C4)C5)(C1)CC(C(C)(C)C(C)(C)NNC=O)(C3)C2 | 3200 | Br–C, 2 C–C, C–H, C–N and C–S | C23H32Br, C10H15S2, CH3N2O, CH3 and HBr (hydrogen bromide) |
| CC(C)(C)[SiH2]OC(=O)BC1CC(PS)C1C=CSSC(C)(C)C | 1800 | B–C and C–O | C14H30BOPS3Si and CO |

---

| SMILES | first breaks at (K) | bonds broken | pieces |
| --- | --- | --- | --- |
| NBPPc1ccccc1PPBN | 3200 | B–P, P–H and P–P | C6H10BNP3, BH3N and HP |
| NPS[Si]1(O)O[SiH](NNOCl)O[SiH](c2ccccc2)O1 | 1000 | Cl–O and N–H | C6H12N3O5PSSi3 and HCl (hydrogen chloride) |
| O=C(O[N+](=O)[O-])C12CC(C(=O)O[N+](=O)[O-])(C1)C2 | 2500 | 4 C–C and 2 N–O | C5H6, 2 CO2 (carbon dioxide) and 2 NO2 |
| C/C=C/NNC12CC3CC(NN/C=C/C)(C1)CC(NN/C=C/C)(C3)C2 | 2500 | N–N | C16H28N5 and C3H6N |
| SN=Nc1c(N=NS)c(N=NS)c2c(N=NS)c(N=NS)c(N=NS)c(N=NS)c2c1N=NS | 1800 | 2 C–N and 2 N–S | C10H6N12S6, 2 HS and 2 N2 (nitrogen) |
| CC(C)(C)c1c(-c2ccc(C(=O)N[SiH3])cc2)cc2ccc3ccc(C45CC(C#C/N=N/C(F)(F)F)(C4)C5)c4ccc1c2c34 | 4000 | 6 C–C, 2 C–H, N=N and N–Si | C28H23NOSi, C2H3, C3HN, CF3N and CH3 |
| ONPC12C3C4C1C1(PNO)C2C3(PNO)C41PNO | 2500 | 3 C–C, N–H and N–O | C8H14N4O3P4 and H2O |
| [N-]=[N+]=NOOO[SiH2][Si](OOON=[N+]=[N-])(OOON=[N+]=[N-])OOON=[N+]=[N-] | 1000 | 4 N=N and 4 O–O | Si2H2O8, 4 N2 (nitrogen) and 4 NO |
| O=CC12CC(/N=N/OC(=O)C34C5C6C7C5C3C7(C(=O)O/N=N/C35CC(C=O)(C3)C5)C64)(C1)C2 | 1800 | 4 C–C, 2 C–N and 2 N–O | C6H7O, C8H6, C5H6, 2 CO2, CHO and 2 N2 (nitrogen) |
| [N-]=[N+]=NN=NC12C3(N=NN=[N+]=[N-])C4(N=NN=[N+]=[N-])C1(N=NN=[N+]=[N-])C1(N=NN=[N+]=[N-])C2(N=NN=[N+]=[N-])C3(N=NN=[N+]=[N-])C41N=NN=[N+]=[N-] | 1000 | N=N | C8N38 and N2 |
| O=C(OO)c1cc2ccc3c(C(=O)OO)cc(C(=O)OO)c4ccc(c1C(=O)OO)c2c34 | 2500 | C–C and O–O | C19H9O9, CO2 (carbon dioxide) and HO |
| ONBSc1cc2ccc3c(SBNO)cc(SBNO)c4ccc(c1)c2c34 | 3200 | B–H, C–S and N–O | C16H14B2N2O2S2 and BH2NSO |

---

| SMILES | first breaks at (K) | bonds broken | pieces |
| --- | --- | --- | --- |
| CC(C)(C)N=N[SiH](OSS)[SiH2]OOO | 2500 | C–N, N–Si, O–O and Si–Si | C4H9, SiH2S2O, SiH2O, HO2 and N2 (nitrogen) |
| O=C(O)OOC(NC/N=N/C(F)(F)F)C(F)(F)F | 2500 | 3 C–N and O–O | C2HF3O, CHO3, CH3N, CF3 and N2 (nitrogen) |
| ClOO[SiH2]C1COCCOC([SiH2]OOCl)CO1 | 2500 | Cl–O, C–C, 2 C–O, 2 C–Si, 2 O–O and O–Si | C4H6O2, 2 SiH2O, 2 CH2O, ClO and Cl |
| N#C/C=C/C(F)(F)NC(=O)C([SiH2]P)C(=O)c1ccc(NO)cc1 | 3200 | 2 C–C, C–H, C–N, P–Si and Si–H | C9H7NO3Si, C4H4F2N2 and H3P |
| COC12CC([Si]3(C(=O)OC(F)(F)C4CCCCC4)O[SiH](C(=O)C(N)=O)O[Si](N)(C(=O)C#CC(=O)OC(=O)O)O3)(C1)C2 | 2500 | C–O and C–Si | C20H26F2N2O12Si3 and CO |
| C=CNC(=O)C(=O)NC(=O)C(C(=O)NC(=O)C(=O)NC=C)(C(=O)NC(=O)C(=O)NC=C)C(=O)NC(=O)C(=O)NC=C | 3200 | 2 C–C, C–N and N–H | C12H12N5O7, C5H4N2O3, C3H4NO and CO |
| FC1CC12CC2[SiH2]OO/N=N/[SiH3] | 1800 | O–O | C5H8FOSi and SiH3N2O |
| N#CC(=O)c1cc2ccc3c(C(=O)C#N)cc(C(=O)C#N)c4ccc(c1)c2c34 | 4000 | C–C and C–H | C21H6N2O3 and CHN |
| ONCc1c(CNO)c(CNO)c2c(CNO)c(CNO)c(CNO)c(CNO)c2c1CNO | 3200 | 2 C–C, C–H, C–N, N–H and 2 N–O | C16H23N5O5, CH3N, H2NO, CHN, H2O (water) and HO |
| O=C(OSSC1CC1)C1COCCOC(C2CCCCC2)CO1 | 3200 | 2 C–C, C–O and O–S | C11H19O2, C3H5S2, CH2O and CO2 (carbon dioxide) |
| O=C(c1ccc2ccc(C(=O)C34CC(S)(C3)C4)c(C(=O)C34CC(S)(C3)C4)c2c1)C12CC(S)(C1)C2 | 4000 | C~C and 8 C–C | C22H19O2S2, C5H7S and CO |
| OC1CC12CC2C1CC1 | 2500 | 3 C–C | C7H10 and CH2O |